Distorted molecules: calculated positions (Å) and forces (meV/Å, ±9); atoms in the order of the SMILES, hydrogens last

## COc1cccc(C(F)F)c1

Energy above the relaxed shape: 1588 meV

atom	x (Å)	y (Å)	z (Å)	Fx (meV/Å)	Fy (meV/Å)	Fz (meV/Å)
C1	-0.416	-0.530	2.934	3300	3202	919
O2	0.227	-1.284	2.025	1388	-3229	-4311
C3	0.269	-0.954	0.609	-1364	4177	4340
C4	0.897	-1.777	-0.282	-919	171	854
C5	0.949	-1.370	-1.573	-487	197	-1295
C6	0.425	-0.139	-1.974	531	-557	-1220
C7	-0.146	0.743	-1.097	530	-1082	2826
C8	-0.540	2.084	-1.518	-776	1351	-1262
F9	-1.111	2.052	-2.802	1121	103	1003
F10	-1.524	2.570	-0.741	-423	146	662
C11	-0.201	0.394	0.313	3900	-6724	-7615
H12	0.229	0.438	2.992	-1483	-919	435
H13	-0.345	-1.011	3.884	1	-433	522
H14	-1.387	-0.303	2.711	-2634	612	-673
H15	1.117	-2.752	0.024	681	-1191	355
H16	1.255	-2.092	-2.311	327	162	-228
H17	0.459	0.085	-3.035	-56	160	157
H18	0.276	2.841	-1.454	-453	-628	-627
H19	-0.613	0.973	0.925	-3185	4486	5157

## C=C(/C=C/C(F)F)c1ccc([N+](=O)[O-])cc1

Energy above the relaxed shape: 8930 meV

atom	x (Å)	y (Å)	z (Å)	Fx (meV/Å)	Fy (meV/Å)	Fz (meV/Å)
C1	-2.823	0.832	0.136	9358	1239	-722
C2	-1.439	0.907	0.061	-5421	3063	-1476
C3	-0.918	2.018	-0.583	7269	4046	-2802
C4	0.617	2.136	-1.053	-11786	5852	971
C5	1.012	3.476	-1.701	-5666	-7166	-3494
F6	2.026	3.783	-1.178	9664	4193	4949
F7	1.393	3.124	-3.011	-1051	845	-230
C8	-0.629	-0.145	0.235	322	-6916	-314
C9	-0.873	-1.401	-0.220	-4734	-5382	-5164
C10	-0.127	-2.646	0.018	-4870	3506	-2289
C11	0.814	-2.489	0.875	3710	-4492	1105
N12	1.598	-3.737	1.207	4674	5203	4889
O13	2.653	-3.416	2.154	-3982	-2182	-3645
O14	1.402	-4.762	0.703	-401	-2356	-870
C15	1.223	-1.330	1.319	2814	2562	4978
C16	0.367	-0.293	1.077	5378	7548	3546
H17	-3.224	0.059	0.431	-4368	-7411	2926
H18	-3.215	1.653	-0.084	-4153	6389	-1772
H19	-1.432	2.991	-0.821	-54	-1422	579
H20	1.100	1.326	-0.959	4396	-5393	341
H21	0.298	4.239	-1.617	-1468	909	-756
H22	-1.903	-1.635	-0.992	3097	986	2207
H23	-0.359	-3.604	-0.314	-860	-1085	-966
H24	2.082	-1.409	2.159	-2083	849	-2347
H25	0.617	0.897	1.383	216	-3385	353

## CC(=O)C/C=C/C=C\C(C)(C)C

Energy above the relaxed shape: 1621 meV

atom	x (Å)	y (Å)	z (Å)	Fx (meV/Å)	Fy (meV/Å)	Fz (meV/Å)
C1	-1.322	-3.435	1.703	97	197	-3126
C2	-0.375	-4.050	0.578	-767	1063	1319
O3	-0.601	-5.110	0.065	-40	-340	-215
C4	0.851	-3.207	0.159	-866	1625	4421
C5	0.441	-2.193	-0.782	-1125	2731	-3398
C6	0.435	-0.788	-0.616	-257	-5039	-91
C7	-0.048	0.067	-1.616	-491	2981	-1022
C8	-0.182	1.455	-1.493	-79	-3412	-935
C9	0.133	2.279	-0.290	-1477	1663	-347
C10	-0.258	3.747	-0.766	2428	-712	4114
C11	1.597	2.199	0.061	-429	3719	951
C12	-0.764	1.982	0.932	181	-806	584
H13	-0.744	-3.396	2.596	38	54	863
H14	-1.584	-2.402	1.334	333	-891	660
H15	-2.243	-4.036	1.716	547	168	423
H16	1.516	-3.920	-0.208	1511	-817	-604
H17	1.233	-2.617	1.165	-541	-1708	-2360
H18	0.042	-2.594	-1.809	840	783	1887
H19	0.686	-0.506	0.366	479	886	869
H20	-0.307	-0.375	-2.600	183	236	798
H21	-0.542	1.903	-2.422	57	352	498
H22	-0.076	4.408	0.129	-142	-371	-854
H23	0.356	4.099	-1.531	848	420	-1479
H24	-1.261	3.804	-0.964	-2397	18	-826
H25	2.130	2.516	-0.825	610	145	105
H26	1.956	1.308	0.403	604	-2758	443
H27	1.803	2.886	0.969	-205	-536	-1620
H28	-0.613	0.907	1.240	148	1231	254
H29	-0.612	2.736	1.779	36	-1251	-1106
H30	-1.819	1.984	0.671	-125	370	-209

## C=CCCNC(=O)[C@@H](N)[S@](C)=O

Energy above the relaxed shape: 325 meV

atom	x (Å)	y (Å)	z (Å)	Fx (meV/Å)	Fy (meV/Å)	Fz (meV/Å)
C1	3.687	2.621	-1.646	1143	1337	-1160
C2	3.337	1.432	-1.234	-718	-562	748
C3	2.026	1.123	-0.621	-1332	418	568
C4	1.216	0.139	-1.466	301	-967	1045
N5	-0.041	-0.259	-0.848	-944	1949	-1071
C6	-0.095	-1.155	0.115	-2078	198	81
O7	0.828	-1.817	0.461	2336	-1719	1134
C8	-1.497	-1.392	0.740	1080	764	705
N9	-1.413	-2.277	1.872	-1580	-1222	-556
S10	-2.123	0.244	1.359	-672	-1398	1047
C11	-3.773	-0.415	1.859	1319	214	-44
O12	-2.397	1.066	0.176	-97	838	-1123
H13	4.658	2.792	-2.128	-437	-61	358
H14	3.022	3.467	-1.603	-165	119	94
H15	4.023	0.623	-1.279	561	-632	-192
H16	1.394	2.038	-0.470	673	-579	-221
H17	2.146	0.681	0.372	133	-34	-52
H18	1.782	-0.788	-1.616	-6	287	-66
H19	0.997	0.573	-2.404	-255	398	-1086
H20	-0.867	0.354	-0.936	669	-351	-23
H21	-2.142	-1.694	-0.054	-781	-239	-485
H22	-1.991	-3.131	1.699	533	1198	289
H23	-0.481	-2.628	1.924	973	-27	73
H24	-4.330	0.434	2.199	-298	353	287
H25	-4.210	-0.818	0.971	-318	-245	-573
H26	-3.632	-1.170	2.618	-40	-35	221